## Reaction enthalpies from bond strengths (calculated, isolated molecules, 298.15 K, bond dissociation enthalpies in kJ/mol, machine-learned potential, ±2 kJ/mol)

CCc1c(N)cccc1O + chlorine (ClCl) → hydrogen chloride (Cl) + CC(Cl)c1c(N)cccc1O: ΔH -129 kJ/mol
  broken: H-C in CCc1c(N)cccc1O 378, Cl-Cl in chlorine (ClCl) 242
  formed: H-Cl in hydrogen chloride (Cl) 431, C-Cl in CC(Cl)c1c(N)cccc1O 318